**Geometry, calculated (isolated molecules, Å, at the energy minimum)**

**NC[C@@]1(CCO)[C@@H](N)CCS[C@H]1N, C8H19N3OS**

32
C8H19N3OS
N -2.718 0.136 -0.367
C -1.625 0.243 0.611
C -0.231 0.208 -0.033
C -0.108 1.402 -1.008
C 1.123 1.450 -1.909
O 1.003 0.678 -3.088
C 0.842 0.360 1.085
N 0.694 1.646 1.775
C 0.903 -0.804 2.082
C 1.162 -2.160 1.450
S -0.140 -2.597 0.281
C 0.049 -1.117 -0.778
N -0.745 -1.247 -1.984
H -2.868 1.022 -0.830
H -3.579 -0.085 0.114
H -1.696 1.160 1.205
H -1.726 -0.606 1.285
H -0.977 1.432 -1.666
H -0.125 2.302 -0.394
H 1.284 2.484 -2.218
H 2.020 1.146 -1.356
H 0.317 0.007 -2.932
H 1.807 0.398 0.573
H 1.569 1.897 2.216
H 0.015 1.567 2.523
H -0.026 -0.844 2.657
H 1.705 -0.582 2.791
H 1.188 -2.946 2.203
H 2.121 -2.167 0.927
H 1.104 -1.110 -1.070
H -0.618 -2.167 -2.388
H -1.724 -1.104 -1.758

Rotational constants (GHz): 0.796, 0.626, 0.548

**NC[C@]1(CCO)CC[C@H](C(F)F)C1, C9H17F2NO**

30
C9H17F2NO
N 0.920 -0.349 -2.590
C 1.110 -1.088 -1.335
C 0.546 -0.350 -0.122
C 1.395 0.860 0.317
C 1.467 2.087 -0.584
O 2.272 1.916 -1.727
C 0.444 -1.311 1.077
C -0.612 -0.697 2.009
C -1.488 0.197 1.101
C -2.952 -0.138 1.178
F -3.415 0.053 2.444
F -3.163 -1.452 0.881
C -0.932 0.019 -0.319
H 1.351 -0.851 -3.355
H -0.066 -0.285 -2.810
H 0.641 -2.077 -1.375
H 2.182 -1.238 -1.199
H 2.417 0.512 0.490
H 1.017 1.198 1.287
H 1.915 2.900 -0.013
H 0.457 2.416 -0.861
H 1.848 1.212 -2.249
H 0.097 -2.285 0.726
H 1.406 -1.459 1.568
H -1.204 -1.466 2.500
H -0.153 -0.100 2.794
H -1.405 1.242 1.403
H -3.573 0.453 0.504
H -1.438 -0.824 -0.800
H -1.084 0.902 -0.940

Rotational constants (GHz): 1.432, 0.423, 0.400